Conformers of Cc1ccc(CBN)cc1 (calculated, isolated molecules, atoms numbered as in the SMILES, hydrogens last, from a machine-learned potential, ±0.1 kcal/mol):

| conformer | shape | relative energy (kcal/mol) |
| --- | --- | --- |
| 1 | C4-C5-C6-B7 -90°; C5-C6-B7-N8 -1°; C6-B7-N8-H19 -180° | 0.00 |
| 2 | C4-C5-C6-B7 -85°; C5-C6-B7-N8 -119°; C6-B7-N8-H19 -1° | 2.07 |
| 3 | C4-C5-C6-B7 93°; C5-C6-B7-N8 -118°; C6-B7-N8-H19 179° | 2.08 |